Reaction energies, computed (isolated molecules, 298.15 K, ±0.7 kcal/mol)

| reaction | reaction enthalpy (kcal/mol) | ΔG (kcal/mol) | log10 K |
| --- | --- | --- | --- |
| CSCC=NCNC(C)=O + O (water) -> CC(=O)O (acetic acid) + CSCC=NCN | 5.3 | 3.4 | -2.5 |
| CSCC=NCNC(C)=O + ClCl (chlorine) -> CSC(Cl)C=NCNC(C)=O + Cl (hydrogen chloride) | -27.3 | -26.2 | 19.2 |
| CSCC=NCNC(C)=O + C (methane) -> CC (ethane) + CSCC=NCNC=O | 9.2 | 8.8 | -6.5 |
| CSCC=NCNC(C)=O + ClCl (chlorine) -> CC(=O)NCN=CCSCCl + Cl (hydrogen chloride) | -26.1 | -25.1 | 18.4 |
| CSC1CCN(Cl)C1 + OO (hydrogen peroxide) -> CS(=O)C1CCN(Cl)C1 + O (water) | -53.5 | -51.6 | 37.8 |
| CSC1CCN(Cl)C1 + ClCl (chlorine) -> CSC1(Cl)CCN(Cl)C1 + Cl (hydrogen chloride) | -29.1 | -28.2 | 20.7 |
| CSC1CCN(Cl)C1 + ClCl (chlorine) -> CSC1CC(Cl)N(Cl)C1 + Cl (hydrogen chloride) | -32.5 | -31.8 | 23.3 |
| COS(=O)(=O)OCC(=O)O + C (methane) -> CCOS(=O)(=O)OC + O=CO (formic acid) | 4.9 | 2.5 | -1.8 |
| COS(=O)(=O)OCC(=O)O + ClCl (chlorine) -> COS(=O)(=O)OC(Cl)C(=O)O + Cl (hydrogen chloride) | -23.4 | -22.6 | 16.6 |
| COS(=O)(=O)OCC(=O)O + C (methane) -> CC(=O)O (acetic acid) + COS(=O)(=O)OC (dimethyl sulfate) | 0.6 | -2.2 | 1.6 |
| COS(=O)(=O)OCC(=O)O -> COS(=O)(=O)OC (dimethyl sulfate) + O=C=O (carbon dioxide) | -8.5 | -19.3 | 14.2 |
| c1cc(C2CC2)c2[nH]ccc2c1 + ClCl (chlorine) -> Clc1ccc(C2CC2)c2[nH]ccc12 + Cl (hydrogen chloride) | -30.4 | -30.0 | 22.0 |
| c1cc(C2CC2)c2[nH]ccc2c1 + O[N+](=O)[O-] (nitric acid) -> O=[N+]([O-])c1c[nH]c2c(C3CC3)cccc12 + O (water) | -31.3 | -29.8 | 21.9 |
| c1cc(C2CC2)c2[nH]ccc2c1 + [H][H] (hydrogen) -> CC(C)c1cccc2cc[nH]c12 | -35.6 | -27.6 | 20.2 |
| c1cc(C2CC2)c2[nH]ccc2c1 + ClCl (chlorine) -> ClC1(c2cccc3cc[nH]c23)CC1 + Cl (hydrogen chloride) | -29.9 | -29.0 | 21.2 |
| C=CC1CCC(C(N)=O)C(c2ccccc2)C1 + ClCl (chlorine) -> C=CC1CCC(Cl)(C(N)=O)C(c2ccccc2)C1 + Cl (hydrogen chloride) | -31.2 | -29.8 | 21.9 |
| C=CC1CCC(C(N)=O)C(c2ccccc2)C1 + C (methane) -> C=CC1CCC(C)C(c2ccccc2)C1 + NC=O (formamide) | 9.0 | 6.6 | -4.8 |
| C=CC1CCC(C(N)=O)C(c2ccccc2)C1 + ClCl (chlorine) -> C=CC1CCC(C(N)=O)C(c2ccccc2Cl)C1 + Cl (hydrogen chloride) | -28.4 | -27.3 | 20.0 |
| C=CC1CCC(C(N)=O)C(c2ccccc2)C1 + ClCl (chlorine) -> C=CC1CC(c2ccccc2)C(C(N)=O)CC1Cl + Cl (hydrogen chloride) | -29.2 | -28.3 | 20.7 |
| O=Cc1cscc1C1CC1 + ClCl (chlorine) -> O=Cc1cscc1C1CC1Cl + Cl (hydrogen chloride) | -28.2 | -27.3 | 20.0 |
| O=Cc1cscc1C1CC1 + C (methane) -> C=O (formaldehyde) + Cc1cscc1C1CC1 | 11.8 | 10.2 | -7.5 |
| O=Cc1cscc1C1CC1 + CO (methanol) -> COC(O)c1cscc1C1CC1 | -9.0 | 3.6 | -2.6 |
| O=Cc1cscc1C1CC1 + NO (hydroxylamine) -> ON=Cc1cscc1C1CC1 + O (water) | -12.3 | -11.0 | 8.0 |
| CSc1ccc(Sc2cccc3ccncc23)c(CO)c1 + OO (hydrogen peroxide) -> CSc1ccc(S(=O)c2cccc3ccncc23)c(CO)c1 + O (water) | -46.5 | -44.3 | 32.5 |
| CSc1ccc(Sc2cccc3ccncc23)c(CO)c1 + ClCl (chlorine) -> CSc1cc(CO)c(Sc2cccc3ccncc23)cc1Cl + Cl (hydrogen chloride) | -26.7 | -25.9 | 19.0 |
| CSc1ccc(Sc2cccc3ccncc23)c(CO)c1 + ClCl (chlorine) -> CSc1ccc(Sc2cccc3cc(Cl)ncc23)c(CO)c1 + Cl (hydrogen chloride) | -28.9 | -28.1 | 20.6 |
| CSc1ccc(Sc2cccc3ccncc23)c(CO)c1 + ClCl (chlorine) -> CSc1ccc(Sc2cccc3ccncc23)c(C(O)Cl)c1 + Cl (hydrogen chloride) | -32.3 | -31.0 | 22.7 |
| CC(=O)OCC(=O)C=CCC(=O)O + [H][H] (hydrogen) -> CC(=O)OCC(O)C=CCC(=O)O | -14.6 | -5.5 | 4.0 |
| CC(=O)OCC(=O)C=CCC(=O)O + Br (hydrogen bromide) -> CC(=O)OCC(=O)C(Br)CCC(=O)O | -16.4 | -4.5 | 3.3 |
| CC(=O)OCC(=O)C=CCC(=O)O + Cl (hydrogen chloride) -> CC(=O)OCC(=O)C(Cl)CCC(=O)O | -12.6 | -1.1 | 0.8 |
| CC(=O)OCC(=O)C=CCC(=O)O + CN (methylamine) -> CNC(=O)CC=CC(=O)COC(C)=O + O (water) | -8.9 | -7.4 | 5.4 |
| COC(=O)CCC(C)C(C)(C)C + O (water) -> CC(CCC(=O)O)C(C)(C)C + CO (methanol) | 4.1 | 2.9 | -2.1 |
| COC(=O)CCC(C)C(C)(C)C + C (methane) -> CCC(C)(C)C + CCCC(=O)OC | 1.1 | -1.8 | 1.3 |
| COC(=O)CCC(C)C(C)(C)C + ClCl (chlorine) -> COC(=O)CC(Cl)C(C)C(C)(C)C + Cl (hydrogen chloride) | -30.0 | -28.8 | 21.1 |
| COC(=O)CCC(C)C(C)(C)C + ClCl (chlorine) -> COC(=O)CCC(C)C(C)(C)CCl + Cl (hydrogen chloride) | -29.5 | -28.4 | 20.8 |
| FC(F)C1C=CCOO1 + ClCl (chlorine) -> FC(F)(Cl)C1C=CCOO1 + Cl (hydrogen chloride) | -27.5 | -26.6 | 19.5 |
| FC(F)C1C=CCOO1 + C (methane) -> CC1C=CCOO1 + FCF | 5.5 | 3.8 | -2.8 |
| FC(F)C1C=CCOO1 + O (water) -> OC1COOC(C(F)F)C1 | -10.2 | 1.3 | -1.0 |
| FC(F)C1C=CCOO1 + ClCl (chlorine) -> FC(F)C1C=CC(Cl)OO1 + Cl (hydrogen chloride) | -30.2 | -29.7 | 21.8 |
| O=C=COc1ccccc1 + O[N+](=O)[O-] (nitric acid) -> O=C=COc1ccc([N+](=O)[O-])cc1 + O (water) | -30.8 | -29.3 | 21.5 |
| O=C=COc1ccccc1 + ClCl (chlorine) -> O=C=COc1ccccc1Cl + Cl (hydrogen chloride) | -27.2 | -26.6 | 19.5 |
| O=C=COc1ccccc1 + ClCl (chlorine) -> O=C=COc1cccc(Cl)c1 + Cl (hydrogen chloride) | -29.2 | -28.7 | 21.0 |
| O=C=COc1ccccc1 + O[N+](=O)[O-] (nitric acid) -> O=C=COc1cccc([N+](=O)[O-])c1 + O (water) | -30.2 | -28.7 | 21.0 |
| Cc1c[nH]c(C(F)(F)F)n1 + C (methane) -> Cc1c[nH]c(C)n1 + FC(F)F (fluoroform) | 0.9 | -1.4 | 1.0 |
| Cc1c[nH]c(C(F)(F)F)n1 + ClCl (chlorine) -> FC(F)(F)c1nc(CCl)c[nH]1 + Cl (hydrogen chloride) | -25.5 | -24.9 | 18.2 |
| Cc1c[nH]c(C(F)(F)F)n1 + O[N+](=O)[O-] (nitric acid) -> Cc1nc(C(F)(F)F)[nH]c1[N+](=O)[O-] + O (water) | -26.9 | -25.6 | 18.8 |